**Conformers (computed, isolated molecules, atoms numbered as in the SMILES, hydrogens last, from a machine-learned potential, ±0.004 eV)**

CN(C)c1c(COC[P@@](C)c2nnno2)nsc1CC(=O)O:

| conformer | shape | ΔE (eV) |
| --- | --- | --- |
| 1 | C1-N2-C4-C5 39°; C4-C5-C6-O7 54°; C5-C6-O7-C8 69°; C6-O7-C8-P9 81°; O7-C8-P9-C10 75° | 0.000 |
| 2 | C1-N2-C4-C5 93°; C4-C5-C6-O7 -55°; C5-C6-O7-C8 -64°; C6-O7-C8-P9 -176°; O7-C8-P9-C10 76° | 0.030 |
| 3 | C1-N2-C4-C5 74°; C4-C5-C6-O7 158°; C5-C6-O7-C8 -69°; C6-O7-C8-P9 172°; O7-C8-P9-C10 -48° | 0.054 |
| 4 | C1-N2-C4-C5 -75°; C4-C5-C6-O7 -82°; C5-C6-O7-C8 -73°; C6-O7-C8-P9 -76°; O7-C8-P9-C10 -178° | 0.087 |
| 5 | C1-N2-C4-C5 88°; C4-C5-C6-O7 -78°; C5-C6-O7-C8 -68°; C6-O7-C8-P9 -179°; O7-C8-P9-C10 75° | 0.103 |

CN(C)c1c(Cc2nnno2)ncnc1N(C)[C@@H](F)C#N:

| conformer | shape | ΔE (eV) |
| --- | --- | --- |
| 1 | C1-N2-C4-C5 -106°; C4-C5-C6-C7 60°; C5-C6-C7-N8 -135°; N14-C15-N16-C17 10°; C15-N16-C18-F19 84° | 0.000 |
| 2 | C1-N2-C4-C5 76°; C4-C5-C6-C7 52°; C5-C6-C7-N8 47°; N14-C15-N16-C17 12°; C15-N16-C18-F19 81° | 0.021 |
| 3 | C1-N2-C4-C5 84°; C4-C5-C6-C7 53°; C5-C6-C7-N8 48°; N14-C15-N16-C17 -134°; C15-N16-C18-F19 147° | 0.084 |
| 4 | C1-N2-C4-C5 -113°; C4-C5-C6-C7 81°; C5-C6-C7-N8 114°; N14-C15-N16-C17 11°; C15-N16-C18-F19 83° | 0.094 |
| 5 | C1-N2-C4-C5 51°; C4-C5-C6-C7 160°; C5-C6-C7-N8 113°; N14-C15-N16-C17 -145°; C15-N16-C18-F19 140° | 0.128 |

CN(C)c1c(Cc2nnon2)cccc1/C(Cl)=N/O:

| conformer | shape | ΔE (eV) |
| --- | --- | --- |
| 1 | C1-N2-C4-C5 82°; C4-C5-C6-C7 49°; C5-C6-C7-N8 43°; C14-C15-C16-Cl17 56°; C16-N18-O19-H31 -178° | 0.000 |
| 2 | C1-N2-C4-C5 132°; C4-C5-C6-C7 -55°; C5-C6-C7-N8 126°; C14-C15-C16-Cl17 -57°; C16-N18-O19-H31 179° | 0.009 |
| 3 | C1-N2-C4-C5 137°; C4-C5-C6-C7 110°; C5-C6-C7-N8 72°; C14-C15-C16-Cl17 -61°; C16-N18-O19-H31 179° | 0.040 |
| 4 | C1-N2-C4-C5 -139°; C4-C5-C6-C7 140°; C5-C6-C7-N8 -75°; C14-C15-C16-Cl17 60°; C16-N18-O19-H31 -178° | 0.050 |
| 5 | C1-N2-C4-C5 -89°; C4-C5-C6-C7 -95°; C5-C6-C7-N8 63°; C14-C15-C16-Cl17 -61°; C16-N18-O19-H31 178° | 0.067 |

CN(C)c1c(Cc2nnon2)cccc1/C(Cl)=N\O:

| conformer | shape | ΔE (eV) |
| --- | --- | --- |
| 1 | C1-N2-C4-C5 -78°; C4-C5-C6-C7 -53°; C5-C6-C7-N8 125°; C14-C15-C16-Cl17 110°; C16-N18-O19-H31 -179° | 0.000 |
| 2 | C1-N2-C4-C5 141°; C4-C5-C6-C7 112°; C5-C6-C7-N8 70°; C14-C15-C16-Cl17 107°; C16-N18-O19-H31 -180° | 0.028 |
| 3 | C1-N2-C4-C5 -142°; C4-C5-C6-C7 141°; C5-C6-C7-N8 -74°; C14-C15-C16-Cl17 -108°; C16-N18-O19-H31 179° | 0.033 |

CN(C)c1c(Cl)ncc2ccccc12:

| conformer | shape | ΔE (eV) |
| --- | --- | --- |
| 1 | C1-N2-C4-C5 68° | 0.000 |
| 2 | C1-N2-C4-C5 110° | 0.112 |

CN(C)c1c(Cl)nnnc1[N+](=O)[O-]:

| conformer | shape | ΔE (eV) |
| --- | --- | --- |
| 1 | C1-N2-C4-C5 149°; N9-C10-N11-O12 118° | 0.000 |
| 2 | C1-N2-C4-C5 -44°; N9-C10-N11-O12 82° | 0.122 |

19
CN(C)c1c(Cl)nnnc1[N+](=O)[O-] conformer 1, 0.000 eV
C 1.400 0.267 1.189
N 0.632 -0.578 0.292
C 0.448 -1.941 0.774
C -0.218 -0.043 -0.628
C -0.505 -0.631 -1.882
Cl 0.223 -2.119 -2.336
N -1.273 -0.080 -2.799
N -1.826 1.111 -2.600
N -1.610 1.750 -1.474
C -0.863 1.191 -0.539
N -0.822 1.979 0.702
O -1.272 1.423 1.695
O -0.362 3.102 0.648
H 1.622 1.218 0.711
H 0.889 0.446 2.137
H 2.344 -0.236 1.389
H 1.378 -2.503 0.698
H 0.134 -1.905 1.820
H -0.319 -2.451 0.205

19
CN(C)c1c(Cl)nnnc1[N+](=O)[O-] conformer 2, 0.122 eV
C 1.832 -0.433 -0.927
N 0.789 -0.303 0.082
C 1.294 0.108 1.391
C -0.420 0.278 -0.294
C -0.657 1.413 -1.075
Cl 0.630 2.379 -1.661
N -1.876 1.839 -1.399
N -2.947 1.212 -0.960
N -2.833 0.137 -0.197
C -1.625 -0.293 0.099
N -1.596 -1.521 0.906
O -1.719 -2.567 0.301
O -1.452 -1.378 2.109
H 1.382 -0.639 -1.896
H 2.452 -1.284 -0.651
H 2.465 0.452 -1.010
H 1.743 1.106 1.354
H 2.051 -0.607 1.706
H 0.489 0.101 2.120